Vibrations (computed, gas phase, harmonic):

C[Si](C)(C[C@@H](Br)CO)C[P@@](CC(F)(F)F)c1cnnc(N)c1, C12H20BrF3N3OPSi:

Vibrational wavenumbers, cm⁻¹: 18, 21, 32, 46, 50, 58, 67, 68, 82, 106, 126, 132, 138, 172, 175, 182, 183, 189, 213, 218, 224, 234, 247, 285, 309, 324, 358, 368, 382, 387, 404, 425, 432, 471, 510, 529, 539, 576, 592, 595, 633, 658, 663, 681, 687, 695, 714, 722, 745, 765, 770, 774, 788, 831, 836, 854, 865, 868, 903, 921, 923, 930, 968, 1033, 1061, 1080, 1086, 1099, 1109, 1123, 1124, 1150, 1154, 1161, 1220, 1224, 1251, 1268, 1278, 1291, 1298, 1300, 1313, 1331, 1342, 1398, 1419, 1421, 1430, 1452, 1453, 1455, 1460, 1466, 1469, 1471, 1503, 1567, 1624, 1662, 2987, 3022, 3023, 3029, 3040, 3066, 3080, 3090, 3094, 3105, 3106, 3108, 3109, 3122, 3126, 3173, 3219, 3537, 3650, 3794
Zero-point energy: 841 kJ/mol
Entropy at 298.15 K (vibrations below 60 cm^-1 counted as 60): 726.4 J/(mol K)
Rotational constants (GHz): 0.282, 0.119, 0.103

C[Si](C)(C[C@@H](Br)CO)C[P@](CC(F)(F)F)c1cnnc(N)c1, C12H20BrF3N3OPSi:

Vibrational wavenumbers, cm⁻¹: 16, 24, 28, 34, 47, 55, 62, 69, 84, 107, 117, 137, 149, 157, 166, 174, 183, 184, 205, 207, 218, 223, 237, 252, 273, 311, 319, 350, 358, 369, 376, 405, 416, 435, 454, 536, 541, 562, 580, 589, 612, 644, 660, 662, 679, 703, 716, 718, 752, 760, 766, 781, 792, 798, 854, 860, 863, 872, 892, 917, 925, 932, 1030, 1036, 1061, 1069, 1083, 1090, 1102, 1120, 1133, 1142, 1150, 1155, 1166, 1238, 1240, 1262, 1285, 1290, 1296, 1298, 1316, 1332, 1371, 1392, 1405, 1415, 1426, 1442, 1454, 1458, 1461, 1466, 1468, 1473, 1507, 1566, 1621, 1653, 3016, 3022, 3023, 3026, 3044, 3060, 3074, 3081, 3089, 3105, 3108, 3111, 3111, 3112, 3124, 3182, 3186, 3560, 3673, 3848
Zero-point energy: 839 kJ/mol
Entropy at 298.15 K (vibrations below 60 cm^-1 counted as 60): 735.3 J/(mol K)
Rotational constants (GHz): 0.264, 0.132, 0.119

C[Si](C)(CC(F)(F)C=O)[C@@H]1CC[C@@]2(COC(N)=O)O[C@@H](Cl)C[C@H]12, C14H22ClF2NO4Si:

Vibrational wavenumbers, cm⁻¹: 12, 25, 39, 49, 52, 67, 69, 86, 91, 98, 108, 147, 152, 162, 180, 184, 191, 204, 219, 231, 246, 249, 286, 320, 336, 352, 361, 382, 382, 423, 430, 433, 471, 495, 513, 537, 556, 586, 602, 623, 665, 678, 686, 692, 696, 706, 724, 758, 771, 784, 797, 817, 828, 844, 864, 870, 890, 911, 943, 950, 962, 973, 981, 1019, 1035, 1038, 1050, 1071, 1116, 1136, 1139, 1143, 1154, 1187, 1209, 1212, 1217, 1241, 1249, 1272, 1279, 1292, 1296, 1298, 1301, 1307, 1328, 1329, 1342, 1359, 1373, 1384, 1400, 1425, 1431, 1451, 1458, 1464, 1470, 1474, 1495, 1501, 1510, 1519, 1627, 1805, 1806, 2979, 3006, 3027, 3028, 3029, 3036, 3047, 3066, 3068, 3095, 3102, 3103, 3107, 3111, 3123, 3125, 3125, 3146, 3151, 3172, 3620, 3751
Zero-point energy: 939 kJ/mol
Entropy at 298.15 K (vibrations below 60 cm^-1 counted as 60): 709.6 J/(mol K)
Rotational constants (GHz): 0.334, 0.141, 0.122

C[Si](C)(CC(F)(F)C=O)[C@@H]1CC[C@]2(COC(N)=O)O[C@@H](Cl)C[C@H]12, C14H22ClF2NO4Si:

Vibrational wavenumbers, cm⁻¹: 20, 30, 35, 51, 53, 63, 82, 89, 93, 116, 128, 132, 149, 169, 182, 184, 190, 201, 205, 219, 234, 261, 266, 287, 320, 335, 341, 370, 408, 411, 434, 436, 468, 471, 495, 535, 546, 597, 610, 616, 633, 662, 695, 698, 706, 724, 740, 754, 774, 790, 806, 831, 837, 846, 857, 881, 922, 938, 954, 960, 964, 972, 999, 1012, 1024, 1052, 1079, 1092, 1096, 1106, 1131, 1143, 1150, 1177, 1199, 1214, 1227, 1252, 1260, 1273, 1281, 1287, 1290, 1294, 1297, 1309, 1324, 1331, 1341, 1347, 1361, 1368, 1382, 1400, 1425, 1449, 1459, 1464, 1471, 1472, 1480, 1490, 1511, 1520, 1630, 1799, 1818, 2985, 3005, 3024, 3029, 3037, 3046, 3058, 3063, 3073, 3094, 3100, 3102, 3103, 3106, 3112, 3120, 3138, 3140, 3151, 3155, 3607, 3736
Zero-point energy: 938 kJ/mol
Entropy at 298.15 K (vibrations below 60 cm^-1 counted as 60): 708.4 J/(mol K)
Rotational constants (GHz): 0.253, 0.187, 0.163